# Bonds broken and formed (computed, isolated molecules, 298.15 K, bond dissociation enthalpies in kJ/mol, ±2 kJ/mol)

Cc1cc(CN)no1 + chlorine (ClCl) -> NCc1cc(CCl)on1 + hydrogen chloride (Cl)
Broken: C-H in Cc1cc(CN)no1 376.7, Cl-Cl in chlorine (ClCl) 242.0
Formed: C-Cl in NCc1cc(CCl)on1 288.1, H-Cl in hydrogen chloride (Cl) 431.1
ΔH = 618.7 - 719.2 = -100.5 kJ/mol